## Bond lengths and angles of CC(=O)Nc1c(C(F)F)ccc2c(C)nncc12 (computed, gas phase, atoms numbered as in the SMILES, hydrogens last)

bond	length (Å)
C1-C2	1.505
C2=O3	1.215
C2-N4	1.371
N4-C5	1.409
C5:C6	1.385
C6-C7	1.508
C7-F8	1.359
C7-F9	1.362
C6:C10	1.411
C10:C11	1.372
C11:C12	1.408
C12:C13	1.431
C13-C14	1.497
C13:N15	1.312
N15:N16	1.365
N16:C17	1.306
C17:C18	1.421
C18:C5	1.420
C18:C12	1.402
C1-H19	1.084
C1-H20	1.090
C1-H21	1.089
N4-H22	1.004
C7-H23	1.086
C10-H24	1.079
C11-H25	1.080
C14-H26	1.090
C14-H27	1.090
C14-H28	1.085
C17-H29	1.082

angle	value (degrees)
C1-C2-O3	123.3
C1-C2-N4	114.4
O3-C2-N4	122.3
C2-N4-C5	125.0
N4-C5-C6	123.2
N4-C5-C18	117.6
C6-C5-C18	119.2
C5-C6-C7	122.4
C5-C6-C10	119.5
C7-C6-C10	118.1
C6-C7-F8	109.9
C6-C7-F9	110.3
F8-C7-F9	106.5
C6-C10-C11	121.8